## Calculated geometry (isolated molecules, Å, at the energy minimum)

### CC(=O)CCCCN=[N+]=[N-], C6H11N3O

21
CC(=O)CCCCN=[N+]=[N-] C6H11N3O
H 3.07 1.04 -2.26
H 1.68 -0.52 -0.14
C -2.27 -0.38 1.19
C -1.01 -0.50 0.35
H -0.55 -1.48 0.53
N -0.99 -2.40 3.47
H -0.48 1.57 0.43
H -2.99 -1.15 0.93
H 1.94 0.82 -3.63
N -2.01 -0.43 2.65
C 1.02 0.78 -1.70
H 2.43 -0.55 -2.61
C 1.24 0.48 -0.23
N -1.48 -1.48 3.02
H -2.74 0.59 1.03
H -1.31 -0.48 -0.70
O -0.03 1.22 -2.11
C 2.19 0.51 -2.62
H 0.28 0.59 1.68
C -0.01 0.60 0.62
H 2.02 1.17 0.11

Rotational constants (GHz): 3.348, 0.528, 0.488

### CC(=O)CCCCOC(C)=O, C8H14O3

25
CC(=O)CCCCOC(C)=O C8H14O3
C -2.09 -1.02 -0.52
H 2.25 3.18 1.30
C -0.02 1.65 1.30
C -1.54 0.36 -0.25
C -1.00 0.50 1.17
H -0.74 0.55 -0.97
H -2.86 -1.30 0.20
H -1.83 0.65 1.87
H 1.66 -2.39 -0.42
H -0.42 2.58 0.88
C -0.18 -2.10 -1.38
H -2.50 -1.09 -1.53
C 1.31 1.37 0.63
H -0.50 -0.42 1.46
H 3.22 2.22 0.15
C 0.97 -2.99 -1.01
H -2.32 1.10 -0.44
H 0.21 1.87 2.35
O -1.06 -2.01 -0.36
C 2.22 2.55 0.42
O 1.63 0.25 0.29
H 1.81 3.16 -0.39
H 0.64 -3.82 -0.41
H 1.46 -3.33 -1.91
O -0.31 -1.52 -2.42

Rotational constants (GHz): 1.578, 0.706, 0.570

### CC(=O)CCCCOS(=O)(=O)O, C6H12O5S

24
CC(=O)CCCCOS(=O)(=O)O C6H12O5S
O 1.74 -2.53 -0.06
O 3.10 -1.13 -1.58
C 1.31 1.08 -0.84
H -0.66 0.54 1.93
H 0.82 0.93 -1.80
H -1.39 1.66 -0.81
C -0.94 1.79 0.18
H -0.08 -1.56 -1.74
H 1.03 2.10 1.01
C 0.56 2.05 0.03
H 2.34 1.39 -1.00
H -1.87 -1.82 2.13
O -1.42 -0.83 -0.84
H -1.50 -2.84 0.70
S 1.88 -1.44 -0.96
C -1.33 -0.74 0.37
O 1.35 -0.20 -0.14
O 0.83 -1.55 -2.11
H -2.32 0.73 1.46
C -1.31 0.61 1.06
H -0.20 -2.03 1.59
H -1.39 2.69 0.61
C -1.24 -1.94 1.25
H 0.70 3.04 -0.43

Rotational constants (GHz): 1.222, 0.720, 0.550

### CC(=O)NCCCCC(=O)O, C7H13NO3

24
CC(=O)NCCCCC(=O)O C7H13NO3
H -0.10 1.03 -2.29
H -1.51 0.65 0.40
C -1.43 1.04 -0.61
N 1.45 -1.00 0.78
O -3.78 0.86 -0.72
H 2.37 -1.32 0.54
H 3.51 -0.10 1.98
C -0.12 0.64 -1.27
C 0.13 -0.86 -1.32
C -2.64 0.63 -1.40
H 2.57 0.11 3.47
O 0.26 0.41 2.09
H -0.70 -1.35 -1.83
C 2.63 0.36 2.41
H 1.02 -1.06 -1.92
O -2.64 0.17 -2.51
H 0.70 1.13 -0.73
H -4.50 0.60 -1.30
H 2.71 1.44 2.34
H -0.56 -1.35 0.68
H 0.44 -2.59 -0.07
C 0.31 -1.51 0.05
C 1.34 -0.06 1.76
H -1.48 2.13 -0.50

Rotational constants (GHz): 2.172, 0.531, 0.475

### CC(=O)NCCCCC(C)C, C9H19NO

30
CC(=O)NCCCCC(C)C C9H19NO
C 0.51 0.31 -2.17
C -2.64 -1.28 2.71
H 0.44 -0.04 -4.31
H 1.93 0.72 -3.76
H -1.44 1.24 -2.13
H 1.56 0.26 2.83
H 0.76 -1.08 0.22
N -0.36 -0.45 2.59
H 2.37 -0.45 0.56
C 1.05 -0.50 2.25
H 0.92 -0.68 -1.97
C 1.30 -0.30 0.76
H -1.45 -0.42 -2.71
H -2.82 -0.34 3.23
O -0.78 -2.55 1.90
H -3.22 -1.29 1.79
C -1.19 -1.50 2.36
H 1.41 1.84 0.85
C 1.17 1.31 -1.21
H -0.18 1.22 0.46
H -1.28 -0.10 -0.99
C 0.85 0.68 -3.61
C 0.88 1.08 0.27
H -2.98 -2.11 3.32
H 0.45 1.66 -3.86
H -0.76 0.41 2.93
H 0.84 2.32 -1.49
H 2.25 1.28 -1.38
H 1.42 -1.48 2.56
C -1.00 0.25 -1.99

Rotational constants (GHz): 1.743, 0.500, 0.443

### CC(=O)NCCCCN(C)C, C8H18N2O

29
CC(=O)NCCCCN(C)C C8H18N2O
C -0.26 -0.90 1.99
H -1.03 1.09 2.26
H 0.53 -2.82 1.50
H -1.17 -1.36 2.38
H 0.67 2.90 -0.40
H 2.30 1.98 1.01
H -0.05 -3.02 -0.78
C 0.40 -1.86 0.99
H -0.94 2.18 -0.51
H 1.26 2.03 2.45
C -0.66 0.46 1.43
N 0.41 1.15 0.71
N -0.21 -1.00 -1.21
C -0.39 -2.10 -0.29
H -1.26 0.48 -3.78
C -0.62 -1.08 -2.49
H 0.23 -0.16 -0.85
H 0.41 -0.78 2.84
H 1.39 -1.51 0.72
C -0.11 2.39 0.16
H -1.49 0.33 0.73
H 0.14 0.94 -2.79
C 1.55 1.43 1.57
H -0.47 3.07 0.95
H 0.33 -0.17 -4.16
C -0.33 0.13 -3.35
O -1.17 -2.07 -2.95
H -1.45 -2.24 -0.07
H 1.99 0.50 1.93

Rotational constants (GHz): 1.469, 0.707, 0.533